# Geometry and vibrations of O=[N+]([O-])C1=CCC[C@@H]1Br, C5H6BrNO2 (computed, isolated molecules, Å, at the energy minimum)

Vibrational wavenumbers, cm⁻¹: 62, 84, 121, 206, 261, 292, 414, 444, 540, 595, 705, 753, 795, 839, 891, 908, 937, 975, 1037, 1057, 1125, 1167, 1226, 1243, 1262, 1320, 1334, 1371, 1402, 1477, 1493, 1587, 1685, 3045, 3060, 3106, 3143, 3169, 3239
Zero-point energy: 2.999 eV
Entropy at 298.15 K (vibrations below 60 cm^-1 counted as 60): 389.0 J/(mol K)
Rotational constants (GHz): 1.540, 0.974, 0.683

15
O=[N+]([O-])C1=CCC[C@@H]1Br C5H6BrNO2
O 2.432 1.641 0.592
N 1.598 1.052 1.267
O 1.583 0.998 2.489
C 0.538 0.381 0.544
C -0.507 -0.212 1.121
C -1.376 -0.843 0.074
C -0.872 -0.203 -1.232
C 0.562 0.241 -0.936
Br 1.858 -1.158 -1.424
H -0.667 -0.263 2.186
H -2.436 -0.664 0.244
H -1.223 -1.925 0.082
H -1.457 0.695 -1.439
H -0.933 -0.859 -2.095
H 0.899 1.118 -1.472